# Deprotonation enthalpies (calculated, isolated molecules, 298.15 K, from a machine-learned potential, ±0.6 kcal/mol)

## OC(=Cc1cccs1)COC(F)(F)F

{"ion_formed": "[O-]C(=Cc1cccs1)COC(F)(F)F", "atom": "O", "deprotonation_enthalpy_kcal_per_mol": 331.9}

## OC(=Cc1ccncc1)Cc1cccs1

{"ion_formed": "[O-]C(=Cc1ccncc1)Cc1cccs1", "atom": "O", "deprotonation_enthalpy_kcal_per_mol": 331.6}

## OC=C(O)CO

{"ion_formed": "[O-]C(=CO)CO", "atom": "O", "deprotonation_enthalpy_kcal_per_mol": 344.6}
{"ion_formed": "[O-]C=C(O)CO", "atom": "O", "deprotonation_enthalpy_kcal_per_mol": 347.0}